# Enthalpies of isomers, calculated (isolated molecules, 298.15 K)

## C8H16N2 (±0.2 kcal/mol)

{"isomer": "C=C[C@@H]1CCC[C@@H](CN)N1", "enthalpy_above_the_lowest_of_these_kcal_per_mol": 2.3}
{"isomer": "C=C[C@@H]1CCC[C@H](CN)N1", "enthalpy_above_the_lowest_of_these_kcal_per_mol": 0.0}

## C9H16O4S (±0.2 kcal/mol)

{"isomer": "COC(=O)[C@@H]1CCCC[C@@H]1S(C)(=O)=O", "enthalpy_above_the_lowest_of_these_kcal_per_mol": 1.4}
{"isomer": "COC(=O)[C@@H]1CCCC[C@H]1S(C)(=O)=O", "enthalpy_above_the_lowest_of_these_kcal_per_mol": 0.0}

## C9H15O3P (±0.2 kcal/mol)

{"isomer": "CC(=O)C[C@@H]1C(=O)OC[C@@H]1P(C)C", "enthalpy_above_the_lowest_of_these_kcal_per_mol": 1.1}
{"isomer": "CC(=O)C[C@@H]1C(=O)OC[C@H]1P(C)C", "enthalpy_above_the_lowest_of_these_kcal_per_mol": 0.0}

## C12H10FN3O (±0.3 kcal/mol)

{"isomer": "Fc1[nH]ccc1/C=N/O/C=N\\c1ccccc1", "enthalpy_above_the_lowest_of_these_kcal_per_mol": 1.8}
{"isomer": "Fc1[nH]ccc1/C=N/O/C=N/c1ccccc1", "enthalpy_above_the_lowest_of_these_kcal_per_mol": 1.3}
{"isomer": "Fc1[nH]ccc1/C=N\\O/C=N/c1ccccc1", "enthalpy_above_the_lowest_of_these_kcal_per_mol": 0.8}
{"isomer": "Fc1[nH]ccc1/C=N\\O/C=N\\c1ccccc1", "enthalpy_above_the_lowest_of_these_kcal_per_mol": 0.0}

## C6H7NO (±0.18 kcal/mol)

{"isomer": "C=CC[C@@H]1O[C@H]1C#N", "enthalpy_above_the_lowest_of_these_kcal_per_mol": 0.2}
{"isomer": "C=CC[C@@H]1O[C@@H]1C#N", "enthalpy_above_the_lowest_of_these_kcal_per_mol": 0.0}

## C8H16BrNO2S (±0.6 kcal/mol)

{"isomer": "ONCCO[C@@H]1CCSC[C@H]1CBr", "enthalpy_above_the_lowest_of_these_kcal_per_mol": 50.8}
{"isomer": "CN(C)[C@@]1(Br)CCC[C@@](O)(CO)S1", "enthalpy_above_the_lowest_of_these_kcal_per_mol": 13.9}
{"isomer": "C[C@@H]1[C@H](S(C)(=O)=O)CCC[C@@]1(N)Br", "enthalpy_above_the_lowest_of_these_kcal_per_mol": 0.0}